Bond lengths and angles (calculated, isolated molecules, atoms numbered as in the SMILES, hydrogens last):

C[C@@H](c1c(NCc2cc[nH]n2)ccc2noc(/C=N\O)c12)C(F)F:

bond,length (Å)
C1-C2,1.531
C2-C3,1.516
C3:C4,1.387
C4-N5,1.385
N5-C6,1.450
C6-C7,1.498
C7:C8,1.410
C8:C9,1.375
C9:N10,1.351
N10:N11,1.344
C4:C12,1.448
C12:C13,1.355
C13:C14,1.420
C14:N15,1.320
N15:O16,1.374
O16:C17,1.355
C17-C18,1.460
C18=N19,1.280
N19-O20,1.394
C17:C21,1.381
C2-C22,1.517
C22-F23,1.376
C22-F24,1.361
C21:C3,1.432
N11:C7,1.329
C21:C14,1.431

angle,value (degrees)
C1-C2-C3,114.3
C1-C2-C22,112.2
C3-C2-C22,113.3
C2-C3-C4,124.5
C2-C3-C21,118.7
C4-C3-C21,116.5
C3-C4-N5,121.7
C3-C4-C12,121.0
N5-C4-C12,117.3
C4-N5-C6,123.0
N5-C6-C7,112.5
C6-C7-C8,128.4
C6-C7-N11,120.0
C8-C7-N11,111.6

COc1ccccc1CCCc1ncsn1:

bond,length (Å)
C1-O2,1.414
O2-C3,1.361
C3:C4,1.393
C4:C5,1.393
C5:C6,1.386
C6:C7,1.392
C7:C8,1.389
C8-C9,1.505
C9-C10,1.533
C10-C11,1.529
C11-C12,1.497
C12:N13,1.373
N13:C14,1.304
C14:S15,1.703
S15:N16,1.647
C8:C3,1.404
N16:C12,1.317

angle,value (degrees)
C1-O2-C3,117.1
O2-C3-C4,123.6
O2-C3-C8,115.8
C4-C3-C8,120.6
C3-C4-C5,119.8
C4-C5-C6,120.4
C5-C6-C7,119.2
C6-C7-C8,121.8
C7-C8-C9,120.8
C7-C8-C3,118.2
C9-C8-C3,121.0
C8-C9-C10,113.8
C9-C10-C11,115.1
C10-C11-C12,114.4

Cc1ccc(CC(=O)O[C@@H](C)CN(C)C)cc1:

bond,length (Å)
C1-C2,1.503
C2:C3,1.394
C3:C4,1.390
C4:C5,1.394
C5-C6,1.510
C6-C7,1.510
C7=O8,1.206
C7-O9,1.341
O9-C10,1.451
C10-C11,1.509
C10-C12,1.524
C12-N13,1.454
N13-C14,1.452
N13-C15,1.456
C5:C16,1.392
C16:C17,1.390
C17:C2,1.394

angle,value (degrees)
C1-C2-C3,121.1
C1-C2-C17,120.8
C3-C2-C17,118.1
C2-C3-C4,121.1
C3-C4-C5,120.6
C4-C5-C6,120.2
C4-C5-C16,118.6
C6-C5-C16,121.1
C5-C6-C7,109.2
C6-C7-O8,124.7
C6-C7-O9,110.7
O8-C7-O9,124.5
C7-O9-C10,116.3
O9-C10-C11,106.4

C[Si@@](CNCc1cocn1)(CC(N)=O)[C@@H]1C[C@H]2CCCC[C@@H]2CO1:

bond,length (Å)
C1-Si2,1.868
Si2-C3,1.883
C3-N4,1.462
N4-C5,1.460
C5-C6,1.495
C6:C7,1.350
C7:O8,1.370
O8:C9,1.349
C9:N10,1.288
Si2-C11,1.882
C11-C12,1.505
C12-N13,1.366
C12=O14,1.218
Si2-C15,1.911
C15-C16,1.527
C16-C17,1.523
C17-C18,1.523
C18-C19,1.526
C19-C20,1.526
C20-C21,1.526
C21-C22,1.524
C22-C23,1.516
C23-O24,1.422
N10:C6,1.397
O24-C15,1.443
C22-C17,1.527

angle,value (degrees)
C1-Si2-C3,108.4
C1-Si2-C11,109.6
C1-Si2-C15,118.2
C3-Si2-C11,108.4
C3-Si2-C15,104.4
C11-Si2-C15,107.5
Si2-C3-N4,111.1
C3-N4-C5,113.2
N4-C5-C6,113.5
C5-C6-C7,131.3
C5-C6-N10,120.3
C7-C6-N10,108.3
C6-C7-O8,108.5
C7-O8-C9,103.8